Calculated isomers of C11H16O2Si (isolated molecules, 298.15 K, ±0.6 kcal/mol)

| isomer | ΔH relative to the lowest isomer listed (kcal/mol) |
| --- | --- |
| CC(=O)c1ccccc1O[Si](C)(C)C | 0.0 |
| Cc1ccc(C(=O)O)cc1[Si](C)(C)C | 7.5 |
| C[Si](C)(C)c1cccc(CC(=O)O)c1 | 10.9 |
| C[Si](C)(C)c1ccc(CC(=O)O)cc1 | 11.0 |
| COC(=O)c1ccc([Si](C)(C)C)cc1 | 19.3 |